# Electron affinities of radicals (computed, gas phase, 298.15 K, ±0.5 kcal/mol)

radical: anion | electron affinity (kcal/mol)
[O]N=Cc1n[nH]cc1F: [O-]N=Cc1n[nH]cc1F | 41.5
[O]N=Cc1cscn1: [O-]N=Cc1cscn1 | 46.1
[O]N=Cc1ncccn1: [O-]N=Cc1ncccn1 | 46.5
[O]N=Cc1ncc2scnc2c1Cl: [O-]N=Cc1ncc2scnc2c1Cl | 48.4
[O]N=Cc1ncon1: [O-]N=Cc1ncon1 | 51.0
[O]N=Cc1nnc[nH]1: [O-]N=Cc1nnc[nH]1 | 54.5
[O]N=Cc1ncc[nH]1: [O-]N=Cc1ncc[nH]1 | 55.6
[O]N=Cc1ncno1: [O-]N=Cc1ncno1 | 59.5
[O]N=Cc1ncns1: [O-]N=Cc1ncns1 | 66.2
[O]c1nocc1C=NO: [O-]c1nocc1C=NO | 71.5
[O]N=Cc1nc(Cl)ns1: [O-]N=Cc1nc(Cl)ns1 | 74.0
ON=CC1=NC=C[N]1: ON=Cc1ncc[n-]1 | 74.3
ON=CC1=N[N]C=C1F: ON=Cc1n[n-]cc1F | 85.4
ON=CC1=NN=C[N]1: ON=Cc1nnc[n-]1 | 91.2